Calculated conformers (isolated molecules, atoms numbered as in the SMILES, hydrogens last, from a machine-learned potential, ±0.4 kJ/mol)

O[C@@H](c1cccc2ccccc12)[C@@H]1CCCOCC1

conformer	shape	energy above the lowest (kJ/mol)
1	H20-O1-C2-C3 60°; O1-C2-C3-C4 20°; O1-C2-C13-C14 63°	0.0
2	H20-O1-C2-C3 60°; O1-C2-C3-C4 21°; O1-C2-C13-C14 65°	0.5
3	H20-O1-C2-C3 47°; O1-C2-C3-C4 -126°; O1-C2-C13-C14 174°	2.8
4	H20-O1-C2-C3 49°; O1-C2-C3-C4 45°; O1-C2-C13-C14 180°	4.2
5	H20-O1-C2-C3 58°; O1-C2-C3-C4 21°; O1-C2-C13-C14 62°	4.4

N#CCCC(=O)/C=C(\O)C(=O)O

conformer	shape	energy above the lowest (kJ/mol)
1	C2-C3-C4-C5 180°; C3-C4-C5-O6 0°; C4-C5-C7-C8 -180°; C7-C8-O9-H18 0°; C7-C8-C10-O11 0°; hydrogen bond O9-H···O6 1.67 Å	0.0
2	C2-C3-C4-C5 69°; C3-C4-C5-O6 12°; C4-C5-C7-C8 -179°; C7-C8-O9-H18 0°; C7-C8-C10-O11 0°; hydrogen bond O9-H···O6 1.67 Å	1.7

CC(=O)Nc1ccnc(B(O)O)c1

conformer	shape	energy above the lowest (kJ/mol)
1	C1-C2-N4-C5 -179°; C2-N4-C5-C6 0°; N8-C9-B10-O11 0°; C9-B10-O11-H20 0°; C9-B10-O12-H21 -180°; hydrogen bond O11-H···N8 2.22 Å	0.0
2	C1-C2-N4-C5 -179°; C2-N4-C5-C6 0°; N8-C9-B10-O11 0°; C9-B10-O11-H20 0°; C9-B10-O12-H21 -180°; hydrogen bond O11-H···N8 2.22 Å	0.0
3	C1-C2-N4-C5 -179°; C2-N4-C5-C6 180°; N8-C9-B10-O11 180°; C9-B10-O11-H20 180°; C9-B10-O12-H21 0°; hydrogen bond O12-H···N8 2.20 Å	5.8
4	C1-C2-N4-C5 -177°; C2-N4-C5-C6 180°; N8-C9-B10-O11 180°; C9-B10-O11-H20 0°; C9-B10-O12-H21 0°; hydrogen bond O12-H···N8 2.18 Å	14.8
5	C1-C2-N4-C5 179°; C2-N4-C5-C6 -180°; N8-C9-B10-O11 179°; C9-B10-O11-H20 0°; C9-B10-O12-H21 0°; hydrogen bond O12-H···N8 2.18 Å	14.9

COC(COC(C)=O)(OC)C(C)(C)C

conformer	shape	energy above the lowest (kJ/mol)
1	C1-O2-C3-C4 -55°; O2-C3-C4-O5 82°; C3-C4-O5-C6 98°; C4-O5-C6-C7 -171°; O2-C3-O9-C10 50°	0.0
2	C1-O2-C3-C4 170°; O2-C3-C4-O5 -158°; C3-C4-O5-C6 -140°; C4-O5-C6-C7 179°; O2-C3-O9-C10 59°	0.0
3	C1-O2-C3-C4 55°; O2-C3-C4-O5 173°; C3-C4-O5-C6 174°; C4-O5-C6-C7 -179°; O2-C3-O9-C10 -52°	3.5
4	C1-O2-C3-C4 -167°; O2-C3-C4-O5 -66°; C3-C4-O5-C6 110°; C4-O5-C6-C7 -174°; O2-C3-O9-C10 -56°	4.2
5	C1-O2-C3-C4 -56°; O2-C3-C4-O5 78°; C3-C4-O5-C6 172°; C4-O5-C6-C7 -179°; O2-C3-O9-C10 49°	5.5

O/N=C/[C@@H](Br)Sc1nnno1

conformer	shape	energy above the lowest (kJ/mol)
1	H12-O1-N2-C3 180°; N2-C3-C4-Br5 -116°; C3-C4-S6-C7 164°; C4-S6-C7-N8 -11°	0.0
2	H12-O1-N2-C3 -179°; N2-C3-C4-Br5 115°; C3-C4-S6-C7 77°; C4-S6-C7-N8 10°	3.5
3	H12-O1-N2-C3 179°; N2-C3-C4-Br5 117°; C3-C4-S6-C7 164°; C4-S6-C7-N8 -9°	4.2
4	H12-O1-N2-C3 179°; N2-C3-C4-Br5 119°; C3-C4-S6-C7 -60°; C4-S6-C7-N8 6°	5.2
5	H12-O1-N2-C3 179°; N2-C3-C4-Br5 -115°; C3-C4-S6-C7 73°; C4-S6-C7-N8 7°	5.9

CC(C)[C@@H]1CC[C@@H](C(=O)Nc2ccnnc2/C=N/c2ccn[nH]2)C1

conformer	shape	energy above the lowest (kJ/mol)
1	C1-C2-C4-C5 -179°; C6-C7-C8-O9 7°; C7-C8-N10-C11 -177°; C8-N10-C11-C12 -4°; N15-C16-C17-N18 179°; hydrogen bond N10-H···N18 1.89 Å	0.0
2	C1-C2-C4-C5 175°; C6-C7-C8-O9 118°; C7-C8-N10-C11 -180°; C8-N10-C11-C12 3°; N15-C16-C17-N18 -179°; hydrogen bond N10-H···N18 1.88 Å	0.8
3	C1-C2-C4-C5 62°; C6-C7-C8-O9 -123°; C7-C8-N10-C11 178°; C8-N10-C11-C12 2°; N15-C16-C17-N18 -179°; hydrogen bond N10-H···N18 1.86 Å	3.0
4	C1-C2-C4-C5 177°; C6-C7-C8-O9 102°; C7-C8-N10-C11 174°; C8-N10-C11-C12 3°; N15-C16-C17-N18 179°; hydrogen bond N10-H···N18 1.89 Å	5.4
5	C1-C2-C4-C5 -176°; C6-C7-C8-O9 141°; C7-C8-N10-C11 -175°; C8-N10-C11-C12 3°; N15-C16-C17-N18 -178°; hydrogen bond N10-H···N18 1.90 Å	5.5